**Reaction enthalpies from bond strengths (computed, isolated molecules, 298.15 K, bond dissociation enthalpies in kJ/mol, from a machine-learned potential, ±3 kJ/mol)**

C#Cc1cc(C(=O)O)ccc1CO + ClCl -> C#Cc1c(CO)ccc(C(=O)O)c1Cl + Cl
Broken: C-H in C#Cc1cc(C(=O)O)ccc1CO 481.4, Cl-Cl in ClCl 242.0
Formed: C-Cl in C#Cc1c(CO)ccc(C(=O)O)c1Cl 386.2, H-Cl in Cl 431.1
ΔH = 723.4 - 817.3 = -93.9 kJ/mol

C#Cc1ccc(Br)c(OC)c1 + C -> COc1cc(C)ccc1Br + C#C
Broken: C-C in C#Cc1ccc(Br)c(OC)c1 585.2, C-H in C 438.0
Formed: C-C in COc1cc(C)ccc1Br 433.1, C-H in C#C 557.2
ΔH = 1023.2 - 990.3 = 32.9 kJ/mol

C#Cc1ccc(C#C)c(C(F)(F)F)c1 + S -> C#CS + C#Cc1ccccc1C(F)(F)F
Broken: C-C in C#Cc1ccc(C#C)c(C(F)(F)F)c1 585.8, S-H in S 380.5
Formed: C-S in C#CS 449.8, C-H in C#Cc1ccccc1C(F)(F)F 475.3
ΔH = 966.3 - 925.1 = 41.2 kJ/mol